Computed positions (Å), a relaxed molecule. Atoms in the order of the SMILES, hydrogens last

[SiH3]CBc1ccc(Cl)cc1:

20
[SiH3]CBc1ccc(Cl)cc1
Si 0.80 -2.83 1.14
C 1.57 -1.13 1.38
B 0.44 -0.07 1.44
C -0.14 0.64 0.20
C -1.18 1.57 0.35
C -1.74 2.23 -0.73
C -1.24 1.97 -2.00
Cl -1.92 2.79 -3.36
C -0.22 1.05 -2.20
C 0.33 0.40 -1.10
H -0.24 -3.08 2.16
H 1.84 -3.87 1.26
H 0.19 -2.92 -0.19
H 2.13 -1.19 2.32
H 2.27 -1.00 0.56
H -0.07 0.16 2.50
H -1.56 1.77 1.35
H -2.54 2.95 -0.61
H 0.15 0.86 -3.20
H 1.13 -0.31 -1.26